Computed reaction thermochemistry (gas phase, 298.15 K, ±0.5 to 1.1 kcal/mol):

reaction	type	ΔH (kcal/mol)	ΔG (kcal/mol)
C#CCS(=O)(=O)c1nc([Si](C)(C)CF)no1 + ClCl = C#CC(Cl)S(=O)(=O)c1nc([Si](C)(C)CF)no1 + Cl	chlorination of a saturated carbon	-20.5	-19.9
C#CCSC(F)(C(=O)Oc1nnsn1)P(C)C + [H][H] = C=CCSC(F)(C(=O)Oc1nnsn1)P(C)C	hydrogenation of the C#C bond to C=C	-43.3	-33.4
C#CCSC(NC1CCOC1)c1ccccc1 + ClCl = C#CCSC(NC1CCOC1)c1ccc(Cl)cc1 + Cl	chlorination of the aromatic ring	-28.9	-29.4
C#CC[Si](C)(CC=C)c1ccc(C(=O)O)c(C(C)=O)c1 + O = C#CC[Si](C)(CCCO)c1ccc(C(=O)O)c(C(C)=O)c1	addition of water to the C=C bond	-6.5	4.8
C#CC[Si](C)(COCC)c1nnns1 + C = C#C + CCOC[Si](C)(CC)c1nnns1	exchange of groups with methane	8.4	8.1
C#CCc1cc(F)ccc1C#CC1CC(Br)C(C)N(CN)C1 + C = C#CCc1cc(F)ccc1C#C + CC1CC(Br)C(C)N(CN)C1	exchange of groups with methane	8.4	5.5
C#CCc1nnc(OC)o1 + ClCl = C#CC(Cl)c1nnc(OC)o1 + Cl	chlorination of a saturated carbon	-22.8	-22.3
C#CCn1cccn1 + [H][H] = C=CCn1cccn1	hydrogenation of the C#C bond to C=C	-43.7	-34.7